## Effects of one substituent, calculated (isolated molecules, 298.15 K, ±3 kJ/mol)

### Deprotonation enthalpy

substituent,molecule,product,deprotonation enthalpy (kJ/mol)
cyano,CC(=O)Nc1cccc(NC(=O)CC#N)c1,CC(=O)Nc1cccc([N-]C(=O)CC#N)c1,1397.9
carbamoyl,CC(=O)Nc1cccc(NC(=O)CC(N)=O)c1,CC(=O)Nc1cccc([N-]C(=O)CC(N)=O)c1,1402.9
trifluoromethyl,CC(=O)Nc1cccc(NC(=O)CC(F)(F)F)c1,CC(=O)Nc1cccc([N-]C(=O)CC(F)(F)F)c1,1406.2
hydroxymethyl,CC(=O)Nc1cccc(NC(=O)CCO)c1,CC(=O)Nc1cccc([N-]C(=O)CCO)c1,1412.1
bromo,CC(=O)Nc1cccc(NC(=O)CBr)c1,CC(=O)Nc1cccc([N-]C(=O)CBr)c1,1414.8
acetoxy,CC(=O)Nc1cccc(NC(=O)COC(C)=O)c1,CC(=O)Nc1cccc([N-]C(=O)COC(C)=O)c1,1415.7
vinyl,C=CCC(=O)Nc1cccc(NC(C)=O)c1,C=CCC(=O)[N-]c1cccc(NC(C)=O)c1,1431.7
fluoro,CC(=O)Nc1cccc(NC(=O)CF)c1,CC(=O)Nc1cccc([N-]C(=O)CF)c1,1433.1
ethynyl,C#CCC(=O)Nc1cccc(NC(C)=O)c1,C#CCC(=O)[N-]c1cccc(NC(C)=O)c1,1434.5
methyl,CCC(=O)Nc1cccc(NC(C)=O)c1,CCC(=O)[N-]c1cccc(NC(C)=O)c1,1441.6
cyclopropyl,CC(=O)Nc1cccc(NC(=O)CC2CC2)c1,CC(=O)Nc1cccc([N-]C(=O)CC2CC2)c1,1442.0
dimethylamino,CC(=O)Nc1cccc(NC(=O)CN(C)C)c1,CC(=O)Nc1cccc([N-]C(=O)CN(C)C)c1,1451.5

### Esterification with methanol with CO

substituent,molecule,product,reaction enthalpy (kJ/mol)
H,C=CCNCC(=O)O,C=CCNCC(=O)OC + O,-23.1
nitro,C=CCNC(C(=O)O)[N+](=O)[O-],C=CCNC(C(=O)OC)[N+](=O)[O-] + O,-21.8
4-pyridyl,C=CCNC(C(=O)O)c1ccncc1,C=CCNC(C(=O)OC)c1ccncc1 + O,-18.4
propynyl,C=CCNC(C#CC)C(=O)O,C=CCNC(C#CC)C(=O)OC + O,-18.0
mercapto,C=CCNC(S)C(=O)O,C=CCNC(S)C(=O)OC + O,-17.9
dimethylamino,C=CCNC(C(=O)O)N(C)C,C=CCNC(C(=O)OC)N(C)C + O,-9.7
acetamido,C=CCNC(NC(C)=O)C(=O)O,C=CCNC(NC(C)=O)C(=O)OC + O,-2.0

### Oxime formation with NO

substituent,molecule,product,reaction enthalpy (kJ/mol)
H,COC(=O)CC=O,COC(=O)CC=NO + O,-61.4
chloromethyl,COC(=O)CC(=O)CCl,COC(=O)CC(CCl)=NO + O,-52.0
2-hydroxyethyl,COC(=O)CC(=O)CCO,COC(=O)CC(CCO)=NO + O,-51.8
allyl,C=CCC(=O)CC(=O)OC,C=CCC(CC(=O)OC)=NO + O,-49.5
methyl,COC(=O)CC(C)=O,COC(=O)CC(C)=NO + O,-49.5
carboxymethyl,COC(=O)CC(=O)CC(=O)O,COC(=O)CC(CC(=O)O)=NO + O,-49.4
propargyl,C#CCC(=O)CC(=O)OC,C#CCC(CC(=O)OC)=NO + O,-49.4
4-(trifluoromethyl)phenyl,COC(=O)CC(=O)c1ccc(C(F)(F)F)cc1,COC(=O)CC(=NO)c1ccc(C(F)(F)F)cc1 + O,-47.8
phenyl,COC(=O)CC(=O)c1ccccc1,COC(=O)CC(=NO)c1ccccc1 + O,-44.0